## Calculated conformers of O=C(c1ccccc1)c1ccc2ccncc2c1 (gas phase, atoms numbered as in the SMILES, hydrogens last, from a machine-learned potential, ±0.4 kJ/mol)

conformer  shape                                relative energy (kJ/mol)
1          O1-C2-C3-C4 29°; O1-C2-C9-C10 26°    0.0
2          O1-C2-C3-C4 -28°; O1-C2-C9-C10 147°  2.8